Enthalpies of homolysis of FC1Cc2[nH]cnc21 (calculated, isolated molecules, 298.15 K, ±0.5 kcal/mol)

| bond | radicals formed | enthalpy of homolysis (kcal/mol) |
| --- | --- | --- |
| C-H | FC1Cc2[nH][c]nc21 + [H] | 116.1 |
| C-F | [F] + [CH]1Cc2[nH]cnc21 | 109.6 |
| C-H | F[C]1Cc2[nH]cnc21 + [H] | 98.0 |
| N-H | FC1CC2=C1N=C[N]2 + [H] | 95.4 |
| C-H | FC1[CH]c2[nH]cnc21 + [H] | 92.4 |